Computed proton affinities of COC(=O)C1CC(S(C)(=O)=O)CCC1=O (isolated molecules, 298.15 K, machine-learned potential, ±3 kJ/mol):

ion formed: atom | proton affinity (kJ/mol)
- COC(=[OH+])C1CC(S(C)(=O)=O)CCC1=O: O | 886
- COC(=O)C1CC(S(C)(=O)=O)CCC1=[OH+]: O | 874
- COC(=O)C1CC(S(C)(=O)=[OH+])CCC1=O: O | 820